Relaxed molecules: computed positions (Å); atoms in the order of the SMILES, hydrogens last

| atom | x (Å) | y (Å) | z (Å) |
| --- | --- | --- | --- |
| C1 | -1.76 | 1.79 | 3.07 |
| O2 | -1.39 | 1.13 | 1.87 |
| C3 | -0.94 | 1.97 | 0.90 |
| C4 | -0.79 | 1.57 | -0.36 |
| C5 | -1.12 | 0.19 | -0.85 |
| C6 | 0.11 | -0.67 | -1.02 |
| C7 | 0.47 | -1.19 | -2.26 |
| C8 | 1.61 | -1.98 | -2.41 |
| C9 | 2.37 | -2.25 | -1.29 |
| F10 | 3.47 | -3.01 | -1.42 |
| C11 | 2.05 | -1.75 | -0.04 |
| C12 | 0.92 | -0.96 | 0.08 |
| H13 | -2.04 | 1.01 | 3.78 |
| H14 | -0.93 | 2.37 | 3.47 |
| H15 | -2.62 | 2.44 | 2.90 |
| H16 | -0.68 | 2.97 | 1.23 |
| H17 | -0.37 | 2.29 | -1.06 |
| H18 | -1.80 | -0.28 | -0.15 |
| H19 | -1.64 | 0.25 | -1.81 |
| H20 | -0.14 | -0.97 | -3.13 |
| H21 | 1.90 | -2.39 | -3.37 |
| H22 | 2.68 | -1.98 | 0.81 |
| H23 | 0.65 | -0.55 | 1.05 |

Bonds of each atom but hydrogen, with their lengths:
C1: O2 1.42, H13 1.09, H14 1.09, H15 1.09
O2: C1 1.42, C3 1.36
C3: O2 1.36, C4 1.33, H16 1.08
C4: C3 1.33, C5 1.50, H17 1.09
C5: C4 1.50, C6 1.51, H18 1.08, H19 1.09
C6: C5 1.51, C7 1.39, C12 1.40
C7: C6 1.39, C8 1.40, H20 1.09
C8: C7 1.40, C9 1.38, H21 1.08
C9: C8 1.38, F10 1.34, C11 1.38
F10: C9 1.34
C11: C9 1.38, C12 1.38, H22 1.08
C12: C6 1.40, C11 1.38, H23 1.09

Double bond: C3=C4
Aromatic bonds: C6:C7, C6:C12, C7:C8, C8:C9, C9:C11, C11:C12

C3=C4 Z: O2 and C5 on the same side

SMILES: CO/C=C\Cc1ccc(F)cc1


| atom | x (Å) | y (Å) | z (Å) |
| --- | --- | --- | --- |
| O1 | 3.17 | 4.00 | 0.47 |
| N2 | 3.16 | 3.04 | -0.29 |
| O3 | 3.93 | 2.88 | -1.23 |
| C4 | 2.14 | 2.01 | -0.06 |
| C5 | 2.10 | 0.91 | -0.91 |
| C6 | 1.14 | -0.06 | -0.69 |
| C7 | 0.22 | 0.06 | 0.36 |
| C8 | -0.84 | -0.93 | 0.61 |
| C9 | -1.21 | -1.91 | -0.22 |
| C10 | -2.31 | -2.87 | 0.10 |
| O11 | -3.41 | -2.74 | -0.79 |
| O12 | -4.07 | -1.50 | -0.46 |
| C13 | 0.30 | 1.17 | 1.20 |
| C14 | 1.26 | 2.16 | 0.99 |
| H15 | 2.82 | 0.83 | -1.71 |
| H16 | 1.11 | -0.93 | -1.34 |
| H17 | -1.37 | -0.83 | 1.55 |
| H18 | -0.74 | -2.03 | -1.19 |
| H19 | -2.66 | -2.74 | 1.13 |
| H20 | -1.99 | -3.90 | -0.05 |
| H21 | -3.70 | -0.90 | -1.12 |
| H22 | -0.40 | 1.27 | 2.02 |
| H23 | 1.33 | 3.02 | 1.63 |

Bonds of each atom but hydrogen, with their lengths:
O1: N2 1.22
N2: O1 1.22, O3 1.23, C4 1.47
O3: N2 1.23
C4: N2 1.47, C5 1.39, C14 1.38
C5: C4 1.39, C6 1.38, H15 1.08
C6: C5 1.38, C7 1.40, H16 1.09
C7: C6 1.40, C8 1.47, C13 1.39
C8: C7 1.47, C9 1.34, H17 1.08
C9: C8 1.34, C10 1.49, H18 1.08
C10: C9 1.49, O11 1.42, H19 1.10, H20 1.09
O11: C10 1.42, O12 1.44
O12: O11 1.44, H21 0.97
C13: C7 1.39, C14 1.39, H22 1.08
C14: C4 1.38, C13 1.39, H23 1.07

Double bonds: O1=N2, C8=C9
Aromatic bonds: C4:C5, C4:C14, C5:C6, C6:C7, C7:C13, C13:C14

C8=C9 E: C7 and C10 on opposite sides

SMILES: O=[N+]([O-])c1ccc(/C=C/COO)cc1


| atom | x (Å) | y (Å) | z (Å) |
| --- | --- | --- | --- |
| C1 | -4.38 | -0.49 | -0.09 |
| O2 | -3.03 | -0.50 | -0.55 |
| C3 | -2.29 | 0.54 | -0.13 |
| O4 | -2.70 | 1.43 | 0.57 |
| C5 | -0.89 | 0.42 | -0.62 |
| O6 | -0.22 | 1.65 | -0.86 |
| C7 | 0.20 | 0.89 | 0.27 |
| C8 | 1.54 | 0.27 | 0.20 |
| C9 | 2.16 | -0.21 | 1.35 |
| C10 | 3.40 | -0.81 | 1.24 |
| N11 | 4.06 | -0.95 | 0.09 |
| C12 | 3.47 | -0.47 | -1.00 |
| C13 | 2.22 | 0.14 | -1.01 |
| H14 | -4.90 | 0.40 | -0.46 |
| H15 | -4.83 | -1.39 | -0.49 |
| H16 | -4.41 | -0.49 | 1.00 |
| H17 | -0.68 | -0.37 | -1.33 |
| H18 | -0.11 | 1.31 | 1.22 |
| H19 | 1.68 | -0.12 | 2.32 |
| H20 | 3.90 | -1.19 | 2.13 |
| H21 | 4.02 | -0.58 | -1.93 |
| H22 | 1.79 | 0.52 | -1.92 |

Bonds of each atom but hydrogen, with their lengths:
C1: O2 1.43, H14 1.10, H15 1.08, H16 1.09
O2: C1 1.43, C3 1.34
C3: O2 1.34, O4 1.20, C5 1.49
O4: C3 1.20
C5: C3 1.49, O6 1.42, C7 1.48, H17 1.08
O6: C5 1.42, C7 1.43
C7: C5 1.48, O6 1.43, C8 1.48, H18 1.08
C8: C7 1.48, C9 1.39, C13 1.39
C9: C8 1.39, C10 1.38, H19 1.09
C10: C9 1.38, N11 1.33, H20 1.09
N11: C10 1.33, C12 1.33
C12: N11 1.33, C13 1.39, H21 1.09
C13: C8 1.39, C12 1.39, H22 1.08

Double bond: C3=O4
Aromatic bonds: C8:C9, C8:C13, C9:C10, C10:N11, N11:C12, C12:C13

SMILES: COC(=O)[C@H]1O[C@@H]1c1ccncc1


| atom | x (Å) | y (Å) | z (Å) |
| --- | --- | --- | --- |
| C1 | 4.59 | -0.40 | -0.37 |
| C2 | 3.34 | -0.60 | -1.10 |
| C3 | 2.30 | -0.76 | -1.69 |
| C4 | 1.04 | -0.94 | -2.40 |
| O5 | -0.02 | -0.17 | -1.82 |
| C6 | -0.58 | -0.72 | -0.74 |
| O7 | -0.32 | -1.81 | -0.30 |
| O8 | -1.47 | 0.13 | -0.25 |
| C9 | -2.17 | -0.35 | 0.91 |
| C10 | -3.08 | 0.77 | 1.37 |
| C11 | -2.31 | 2.00 | 1.84 |
| H12 | 4.42 | -0.46 | 0.70 |
| H13 | 5.31 | -1.17 | -0.65 |
| H14 | 5.02 | 0.57 | -0.60 |
| H15 | 1.12 | -0.57 | -3.42 |
| H16 | 0.76 | -1.99 | -2.41 |
| H17 | -2.73 | -1.24 | 0.64 |
| H18 | -1.44 | -0.62 | 1.67 |
| H19 | -3.69 | 0.38 | 2.18 |
| H20 | -3.76 | 1.03 | 0.56 |
| H21 | -1.70 | 2.40 | 1.03 |
| H22 | -1.65 | 1.75 | 2.67 |
| H23 | -2.99 | 2.78 | 2.17 |

Bonds of each atom but hydrogen, with their lengths:
C1: C2 1.46, H12 1.09, H13 1.09, H14 1.09
C2: C1 1.46, C3 1.21
C3: C2 1.21, C4 1.46
C4: C3 1.46, O5 1.43, H15 1.09, H16 1.09
O5: C4 1.43, C6 1.34
C6: O5 1.34, O7 1.20, O8 1.32
O7: C6 1.20
O8: C6 1.32, C9 1.44
C9: O8 1.44, C10 1.51, H17 1.09, H18 1.09
C10: C9 1.51, C11 1.53, H19 1.09, H20 1.09
C11: C10 1.53, H21 1.09, H22 1.09, H23 1.09

Double bond: C6=O7
Triple bond: C2#C3

SMILES: CC#CCOC(=O)OCCC